**Isomers (calculated, gas phase, 298.15 K, ±1.1 kJ/mol)**

C10H10N2O4:

isomer	ΔH relative to the lowest isomer listed (kJ/mol)
O=[N+]([O-])c1ccc([C@@H]2CC[C@H]2[N+](=O)[O-])cc1	0.0
O=[N+]([O-])c1ccc([C@@H]2CC[C@@H]2[N+](=O)[O-])cc1	6.7

C12H11F3O2S:

isomer	ΔH relative to the lowest isomer listed (kJ/mol)
CS(=O)(=O)/C=C/C=C/c1ccc(C(F)(F)F)cc1	0.0
CS(=O)(=O)/C=C\C=C\c1ccc(C(F)(F)F)cc1	7.0
CS(=O)(=O)/C=C/C=C\c1ccc(C(F)(F)F)cc1	9.9
CS(=O)(=O)/C=C\C=C/c1ccc(C(F)(F)F)cc1	21.0

C8H12F2N2O3:

isomer	ΔH relative to the lowest isomer listed (kJ/mol)
O=C(/C=N/O)[C@@H](OC(F)F)[C@H]1CCCN1	0.0
O=C(/C=N/O)[C@@H](OC(F)F)[C@@H]1CCCN1	2.0
O=C(/C=N\O)[C@@H](OC(F)F)[C@H]1CCCN1	13.8
O=C(/C=N\O)[C@@H](OC(F)F)[C@@H]1CCCN1	18.5

C11H23NSi:

isomer	ΔH relative to the lowest isomer listed (kJ/mol)
C[Si](C)(C)[C@@]12CCCC[C@@H]1NCC2	0.0
C[Si](C)(C)[C@@]12CCCC[C@H]1NCC2	14.7

C12H16FN3O6S:

isomer	ΔH relative to the lowest isomer listed (kJ/mol)
COC(=O)[C@@H]1Cc2c(F)cc(S(N)(=O)=O)nc2[C@@H](O)N1CCO	0.0
COC(=O)[C@@H]1Cc2c(F)cc(S(N)(=O)=O)nc2[C@H](O)N1CCO	12.7

C8H17N3:

isomer	ΔH relative to the lowest isomer listed (kJ/mol)
C1CN[C@@H]2CCNCN[C@H]2C1	0.0
C1CN[C@@H]2CCNCN[C@@H]2C1	9.6